**Heats of reaction, calculated (gas phase, 298.15 K, ±0.6 kcal/mol)**

reaction	type	reaction enthalpy (kcal/mol)	ΔG (kcal/mol)
CS(=O)(=O)OCCS + C ⇌ CCS + COS(C)(=O)=O	exchange of groups with methane	5.7	2.5
CS(=O)(=O)OCCS + ClCl ⇌ CS(=O)(=O)OC(Cl)CS + Cl	chlorination of a saturated carbon	-30.8	-30.2
CS(=O)(=O)OCCS + N ⇌ NCCS + CS(=O)(=O)O	exchange of methylsulfonyloxy for amino	1.2	-0.6
CS(=O)(=O)OCCS + O ⇌ CS(=O)(=O)O + OCCS	hydrolysis of the sulfonate or sulfate	3.4	1.6
CSC(C)OS(C)(=O)=O + O ⇌ CS(=O)(=O)O + CSC(C)O	hydrolysis of the sulfonate or sulfate	2.7	1.1
CSC(C)OS(C)(=O)=O + ClCl ⇌ CSC(CCl)OS(C)(=O)=O + Cl	chlorination of a saturated carbon	-26.7	-25.7
CSC(C)OS(C)(=O)=O + N ⇌ CSC(C)N + CS(=O)(=O)O	exchange of methylsulfonyloxy for amino	0.7	-0.8
CSC(C)OS(C)(=O)=O + OO ⇌ CC(OS(C)(=O)=O)S(C)=O + O	oxidation of the sulfur atom with hydrogen peroxide	-51.1	-48.9
C#CCCCO[N+](=O)[O-] + C ⇌ C#C + CCCCO[N+](=O)[O-]	exchange of groups with methane	7.2	6.8
C#CCCCO[N+](=O)[O-] + ClCl ⇌ C#CC(Cl)CCO[N+](=O)[O-] + Cl	chlorination of a saturated carbon	-26.1	-25.5
C#CCCCO[N+](=O)[O-] + O ⇌ C#CCCCO + O[N+](=O)[O-]	hydrolysis of the nitrate	6.1	4.5
C#CCCCO[N+](=O)[O-] + ClCl ⇌ C#CCC(Cl)CO[N+](=O)[O-] + Cl	chlorination of a saturated carbon	-27.7	-27.1
C=CCC(C)O[N+](=O)[O-] + BrBr ⇌ CC(CC(Br)CBr)O[N+](=O)[O-]	addition of bromine to the C=C bond	-28.7	-16.8
C=CCC(C)O[N+](=O)[O-] + Br ⇌ CC(Br)CC(C)O[N+](=O)[O-]	addition of hydrogen bromide to the C=C bond	-19.0	-7.8
C=CCC(C)O[N+](=O)[O-] + [H][H] ⇌ CCCC(C)O[N+](=O)[O-]	hydrogenation of the C=C bond	-30.6	-21.9
C=CCC(C)O[N+](=O)[O-] + ClCl ⇌ C=CCC(CCl)O[N+](=O)[O-] + Cl	chlorination of a saturated carbon	-26.3	-25.7
C=CCCCO[N+](=O)[O-] + BrBr ⇌ O=[N+]([O-])OCCCC(Br)CBr	addition of bromine to the C=C bond	-29.3	-17.7
C=CCCCO[N+](=O)[O-] + O ⇌ O=[N+]([O-])OCCCCCO	addition of water to the C=C bond	-7.9	2.8
C=CCCCO[N+](=O)[O-] + Cl ⇌ O=[N+]([O-])OCCCCCCl	addition of hydrogen chloride to the C=C bond	-14.4	-3.8
C=CCCCO[N+](=O)[O-] + C=CC=C ⇌ O=[N+]([O-])OCCCC1CC=CCC1	Diels-Alder reaction with 1,3-butadiene	-39.0	-24.1
CC#CCCO[N+](=O)[O-] + ClCl ⇌ CC#CC(Cl)CO[N+](=O)[O-] + Cl	chlorination of a saturated carbon	-25.8	-25.2
CC#CCCO[N+](=O)[O-] + [H][H] ⇌ CC=CCCO[N+](=O)[O-]	hydrogenation of the C#C bond to C=C	-38.9	-29.5
CC#CCCO[N+](=O)[O-] + O ⇌ CC#CCCO + O[N+](=O)[O-]	hydrolysis of the nitrate	4.6	3.2
CC#CCCO[N+](=O)[O-] + ClCl ⇌ O=[N+]([O-])OCCC#CCCl + Cl	chlorination of a saturated carbon	-23.8	-22.8
CC(CCO)O[N+](=O)[O-] + O ⇌ CC(O)CCO + O[N+](=O)[O-]	hydrolysis of the nitrate	5.0	4.0
CC(CCO)O[N+](=O)[O-] + ClCl ⇌ O=[N+]([O-])OC(CCl)CCO + Cl	chlorination of a saturated carbon	-26.3	-25.7
CC(CCO)O[N+](=O)[O-] + C ⇌ CC(C)O[N+](=O)[O-] + CCO	exchange of groups with methane	3.0	0.9
CC(CCO)O[N+](=O)[O-] ⇌ CC(CC=O)O[N+](=O)[O-] + [H][H]	loss of hydrogen from the alcohol	18.2	9.6
CC(CO)O[N+](=O)[O-] + ClCl ⇌ CC(Cl)(CO)O[N+](=O)[O-] + Cl	chlorination of a saturated carbon	-27.3	-26.5
CC(CO)O[N+](=O)[O-] + C ⇌ CC(C)O[N+](=O)[O-] + CO	exchange of groups with methane	5.4	3.4
CC(CO)O[N+](=O)[O-] ⇌ C=C(C)O[N+](=O)[O-] + O	loss of water	9.9	-1.4
CC(CO)O[N+](=O)[O-] + ClCl ⇌ CC(O[N+](=O)[O-])C(O)Cl + Cl	chlorination of a saturated carbon	-31.0	-30.2
CC(F)O[N+](=O)[O-] + C ⇌ CC + O=[N+]([O-])OCF	exchange of groups with methane	9.5	8.6
CC(F)O[N+](=O)[O-] + ClCl ⇌ CC(F)(Cl)O[N+](=O)[O-] + Cl	chlorination of a saturated carbon	-25.0	-24.1
CC(F)O[N+](=O)[O-] + O ⇌ CC(O)F + O[N+](=O)[O-]	hydrolysis of the nitrate	1.0	-0.2
CC(F)O[N+](=O)[O-] + ClCl ⇌ O=[N+]([O-])OC(F)CCl + Cl	chlorination of a saturated carbon	-23.8	-23.5
CC(O[N+](=O)[O-])B(O)O + ClCl ⇌ CC(Cl)(O[N+](=O)[O-])B(O)O + Cl	chlorination of a saturated carbon	-32.9	-31.6
CC(O[N+](=O)[O-])B(O)O + ClCl ⇌ O=[N+]([O-])OC(CCl)B(O)O + Cl	chlorination of a saturated carbon	-29.1	-28.7
CC(O[N+](=O)[O-])B(O)O + O ⇌ CC(O)B(O)O + O[N+](=O)[O-]	hydrolysis of the nitrate	3.9	2.2
CC(O[N+](=O)[O-])B(O)O + C ⇌ CC + O=[N+]([O-])OCB(O)O	exchange of groups with methane	3.0	1.7
CC(O[N+](=O)[O-])C(F)F + ClCl ⇌ CC(Cl)(O[N+](=O)[O-])C(F)F + Cl	chlorination of a saturated carbon	-25.5	-24.4
CC(O[N+](=O)[O-])C(F)F + C ⇌ CC + O=[N+]([O-])OCC(F)F	exchange of groups with methane	7.0	5.9
CC(O[N+](=O)[O-])C(F)F + O ⇌ CC(O)C(F)F + O[N+](=O)[O-]	hydrolysis of the nitrate	1.7	0.4
CC(O[N+](=O)[O-])C(F)F + ClCl ⇌ O=[N+]([O-])OC(CCl)C(F)F + Cl	chlorination of a saturated carbon	-24.5	-24.1
CC(O[N+](=O)[O-])S(C)=O + C ⇌ CC + CS(=O)CO[N+](=O)[O-]	exchange of groups with methane	7.7	6.2
CC(O[N+](=O)[O-])S(C)=O + ClCl ⇌ CC(O[N+](=O)[O-])S(=O)CCl + Cl	chlorination of a saturated carbon	-24.2	-23.5
CC(O[N+](=O)[O-])S(C)=O + ClCl ⇌ CS(=O)C(CCl)O[N+](=O)[O-] + Cl	chlorination of a saturated carbon	-24.5	-24.5
CC(O[N+](=O)[O-])S(C)=O + O ⇌ CC(O)S(C)=O + O[N+](=O)[O-]	hydrolysis of the nitrate	-1.5	-2.6